Calculated enthalpies of homolysis (isolated molecules, 298.15 K, from a machine-learned potential, ±2 kJ/mol)

CC#CC1C=CCCC1Cc1ccccc1

| bond | radicals formed | enthalpy of homolysis (kJ/mol) |
| --- | --- | --- |
| C-H | CC#C[C]1C=CCCC1Cc1ccccc1 + hydrogen atom, [H] | 317.8 |
| C-C | CC#CC1[CH]CCC=C1 + benzyl radical, [CH2]c1ccccc1 | 331.9 |
| C-H | CC#CC1C=C[CH]CC1Cc1ccccc1 + hydrogen atom, [H] | 352.0 |
| C-H | CC#CC1C=CCCC1[CH]c1ccccc1 + hydrogen atom, [H] | 371.5 |
| C-H | [CH2]C#CC1C=CCCC1Cc1ccccc1 + hydrogen atom, [H] | 379.1 |
| C-H | CC#CC1C=CCC[C]1Cc1ccccc1 + hydrogen atom, [H] | 411.3 |
| C-H | CC#CC1C=CC[CH]C1Cc1ccccc1 + hydrogen atom, [H] | 415.3 |
| C-C | [CH2]C1CCC=CC1C#CC + phenyl radical, [c]1ccccc1 | 434.3 |
| C-C | [C]#CC + [CH]1C=CCCC1Cc1ccccc1 | 453.5 |
| C-H | CC#CC1C=[C]CCC1Cc1ccccc1 + hydrogen atom, [H] | 457.3 |
| C-H | CC#CC1[C]=CCCC1Cc1ccccc1 + hydrogen atom, [H] | 461.2 |
| C-H | CC#CC1C=CCCC1Cc1[c]cccc1 + hydrogen atom, [H] | 469.7 |
| C-H | CC#CC1C=CCCC1Cc1c[c]ccc1 + hydrogen atom, [H] | 470.1 |
| C-H | CC#CC1C=CCCC1Cc1cc[c]cc1 + hydrogen atom, [H] | 471.9 |
| C-C | methyl radical, [CH3] + [C]#CC1C=CCCC1Cc1ccccc1 | 521.2 |

CC#CC1CC=CCC1

| bond | radicals formed | enthalpy of homolysis (kJ/mol) |
| --- | --- | --- |
| C-H | CC#CC1C[CH]C=CC1 + hydrogen atom, [H] | 351.0 |
| C-H | CC#CC1[CH]C=CCC1 + hydrogen atom, [H] | 356.2 |
| C-H | CC#C[C]1CC=CCC1 + hydrogen atom, [H] | 364.5 |
| C-H | [CH2]C#CC1CC=CCC1 + hydrogen atom, [H] | 379.6 |
| C-H | CC#CC1[CH]CC=CC1 + hydrogen atom, [H] | 417.3 |
| C-H | CC#CC1C[C]=CCC1 + hydrogen atom, [H] | 457.5 |
| C-H | CC#CC1CC=[C]CC1 + hydrogen atom, [H] | 458.6 |
| C-C | [C]#CC + [CH]1CC=CCC1 | 516.3 |
| C-C | methyl radical, [CH3] + [C]#CC1CC=CCC1 | 523.3 |